Bond lengths and angles, calculated (isolated molecules, atoms numbered as in the SMILES, hydrogens last)

CO[C@@]1(CCCO)[C@@H](NO)N[C@H]2SCC[C@@H](N)[C@H]2[C@H]1O:

bond     length (Å)
C1-O2    1.413
O2-C3    1.428
C3-C4    1.532
C4-C5    1.523
C5-C6    1.512
C6-O7    1.424
C3-C8    1.546
C8-N9    1.462
N9-O10   1.445
C8-N11   1.456
N11-C12  1.444
C12-S13  1.849
S13-C14  1.807
C14-C15  1.520
C15-C16  1.521
C16-N17  1.461
C16-C18  1.534
C18-C19  1.523
C19-O20  1.420
C19-C3   1.538
C18-C12  1.529

angle      value (degrees)
C1-O2-C3   116.8
O2-C3-C4   110.6
O2-C3-C8   112.2
O2-C3-C19  102.5
C4-C3-C8   108.6
C4-C3-C19  112.8
C8-C3-C19  110.1
C3-C4-C5   114.6
C4-C5-C6   111.8
C5-C6-O7   107.8
C3-C8-N9   111.2
C3-C8-N11  108.9
N9-C8-N11  116.7
C8-N9-O10  105.2

CO[C@@]1(CCCO)[C@H](NO)N[C@@H]2SCC[C@@H](N)[C@@H]2[C@@H]1O:

bond     length (Å)
C1-O2    1.417
O2-C3    1.428
C3-C4    1.531
C4-C5    1.525
C5-C6    1.512
C6-O7    1.420
C3-C8    1.545
C8-N9    1.448
N9-O10   1.436
C8-N11   1.451
N11-C12  1.451
C12-S13  1.822
S13-C14  1.805
C14-C15  1.530
C15-C16  1.531
C16-N17  1.476
C16-C18  1.536
C18-C19  1.543
C19-O20  1.407
C19-C3   1.548
C18-C12  1.544

angle      value (degrees)
C1-O2-C3   118.4
O2-C3-C4   104.5
O2-C3-C8   109.1
O2-C3-C19  111.4
C4-C3-C8   115.2
C4-C3-C19  111.7
C8-C3-C19  105.1
C3-C4-C5   116.9
C4-C5-C6   110.2
C5-C6-O7   108.0
C3-C8-N9   111.3
C3-C8-N11  113.4
N9-C8-N11  108.5
C8-N9-O10  107.8

CO[C@@]1(CCN(C)C)O[C@@](F)(OC(F)(F)F)S[C@@H]1N:

bond     length (Å)
C1-O2    1.420
O2-C3    1.395
C3-C4    1.520
C4-C5    1.523
C5-N6    1.462
N6-C7    1.456
N6-C8    1.454
C3-O9    1.430
O9-C10   1.363
C10-F11  1.350
C10-O12  1.414
O12-C13  1.358
C13-F14  1.329
C13-F15  1.326
C13-F16  1.324
C10-S17  1.810
S17-C18  1.805
C18-N19  1.449
C18-C3   1.539

angle       value (degrees)
C1-O2-C3    115.6
O2-C3-C4    113.5
O2-C3-O9    111.0
O2-C3-C18   105.3
C4-C3-O9    104.9
C4-C3-C18   115.7
O9-C3-C18   106.3
C3-C4-C5    113.2
C4-C5-N6    113.3
C5-N6-C7    110.5
C5-N6-C8    110.1
C7-N6-C8    109.5
C3-O9-C10   113.5
O9-C10-F11  107.3

CO[C@@]1(CCN(C)C)O[C@](F)(OC(F)(F)F)S[C@@H]1N:

bond     length (Å)
C1-O2    1.423
O2-C3    1.390
C3-C4    1.516
C4-C5    1.520
C5-N6    1.455
N6-C7    1.452
N6-C8    1.453
C3-O9    1.438
O9-C10   1.360
C10-F11  1.360
C10-O12  1.405
O12-C13  1.357
C13-F14  1.331
C13-F15  1.321
C13-F16  1.326
C10-S17  1.822
S17-C18  1.836
C18-N19  1.438
C18-C3   1.536

angle       value (degrees)
C1-O2-C3    115.6
O2-C3-C4    113.9
O2-C3-O9    111.0
O2-C3-C18   105.5
C4-C3-O9    105.7
C4-C3-C18   115.3
O9-C3-C18   105.2
C3-C4-C5    111.6
C4-C5-N6    112.1
C5-N6-C7    109.7
C5-N6-C8    111.5
C7-N6-C8    109.6
C3-O9-C10   112.6
O9-C10-F11  110.9

CO[C@@]1(CCO)CC[C@@H](O)C[C@H]1[C@H](C)c1cnncc1C(F)(F)F:

bond     length (Å)
C1-O2    1.411
O2-C3    1.435
C3-C4    1.538
C4-C5    1.524
C5-O6    1.420
C3-C7    1.535
C7-C8    1.521
C8-C9    1.516
C9-O10   1.421
C9-C11   1.513
C11-C12  1.534
C12-C13  1.558
C13-C14  1.536
C13-C15  1.512
C15:C16  1.402
C16:N17  1.327
N17:N18  1.332
N18:C19  1.327
C19:C20  1.396
C20-C21  1.504
C21-F22  1.334
C21-F23  1.352
C21-F24  1.331
C12-C3   1.545
C20:C15  1.388

angle       value (degrees)
C1-O2-C3    117.5
O2-C3-C4    109.1
O2-C3-C7    111.4
O2-C3-C12   103.8
C4-C3-C7    108.7
C4-C3-C12   114.2
C7-C3-C12   109.5
C3-C4-C5    117.5
C4-C5-O6    114.1
C3-C7-C8    113.3
C7-C8-C9    109.4
C8-C9-O10   112.3
C8-C9-C11   109.8
O10-C9-C11  106.7

CO[C@@]1(CCO)CO[C@@H](C=O)C1:

bond     length (Å)
C1-O2    1.419
O2-C3    1.438
C3-C4    1.522
C4-C5    1.522
C5-O6    1.414
C3-C7    1.522
C7-O8    1.421
O8-C9    1.428
C9-C10   1.518
C10=O11  1.205
C9-C12   1.529
C12-C3   1.525

angle       value (degrees)
C1-O2-C3    116.6
O2-C3-C4    112.1
O2-C3-C7    111.2
O2-C3-C12   103.4
C4-C3-C7    113.9
C4-C3-C12   115.5
C7-C3-C12   99.8
C3-C4-C5    113.9
C4-C5-O6    113.0
C3-C7-O8    105.6
C7-O8-C9    108.8
O8-C9-C10   109.1
O8-C9-C12   106.8
C10-C9-C12  111.8